# Vibrations, calculated (gas phase, harmonic)

## CC(C)(C)c1cccc(/C=C\c2ccco2)c1, C16H18O

Harmonic vibrations (cm^-1): 23, 35, 47, 69, 122, 134, 185, 211, 236, 251, 279, 297, 323, 325, 337, 348, 387, 436, 457, 498, 522, 540, 579, 607, 629, 680, 696, 720, 746, 759, 776, 812, 832, 846, 886, 900, 921, 926, 937, 947, 956, 962, 969, 984, 994, 1016, 1037, 1048, 1054, 1113, 1114, 1138, 1168, 1192, 1195, 1220, 1242, 1245, 1246, 1282, 1303, 1326, 1347, 1400, 1401, 1407, 1430, 1452, 1458, 1487, 1491, 1495, 1510, 1513, 1519, 1527, 1530, 1613, 1626, 1651, 1683, 3025, 3028, 3032, 3100, 3103, 3109, 3109, 3112, 3116, 3153, 3176, 3178, 3184, 3193, 3213, 3258, 3273, 3291
Zero-point energy: 186.2 kcal/mol
Entropy at 298.15 K (vibrations below 60 cm^-1 counted as 60): 522.4 J/(mol K)
Rotational constants (GHz): 0.703, 0.322, 0.252

## CO[C@H](C)N=[N+]=[N-], C3H7N3O

Harmonic vibrations (cm^-1): 48, 116, 161, 202, 237, 291, 372, 490, 522, 591, 734, 829, 899, 1045, 1102, 1136, 1172, 1188, 1241, 1263, 1383, 1395, 1424, 1480, 1492, 1500, 1504, 1519, 2176, 3019, 3053, 3055, 3090, 3138, 3151, 3156
Zero-point energy: 70.3 kcal/mol
Entropy at 298.15 K (vibrations below 60 cm^-1 counted as 60): 362.9 J/(mol K)
Rotational constants (GHz): 3.755, 2.264, 1.703

## CSc1cccc(C#N)c1N, C8H8N2S

Harmonic vibrations (cm^-1): 70, 88, 125, 153, 170, 209, 270, 298, 383, 415, 432, 467, 483, 546, 572, 584, 589, 639, 720, 755, 797, 840, 861, 946, 982, 985, 998, 1094, 1115, 1170, 1215, 1274, 1306, 1337, 1355, 1474, 1485, 1495, 1497, 1610, 1629, 1657, 2268, 3051, 3149, 3151, 3193, 3204, 3220, 3540, 3661
Zero-point energy: 90.8 kcal/mol
Entropy at 298.15 K (vibrations below 60 cm^-1 counted as 60): 424.0 J/(mol K)
Rotational constants (GHz): 1.673, 0.718, 0.539

## C=C[C@H]1C(=O)N[C@H]1C1CCC1, C9H13NO

Harmonic vibrations (cm^-1): 45, 63, 74, 126, 146, 170, 225, 328, 341, 394, 402, 476, 548, 634, 651, 724, 776, 788, 801, 885, 915, 923, 940, 960, 966, 977, 1008, 1020, 1050, 1066, 1103, 1125, 1163, 1193, 1207, 1220, 1246, 1260, 1264, 1273, 1283, 1294, 1328, 1334, 1344, 1386, 1432, 1457, 1483, 1491, 1518, 1687, 1844, 3033, 3047, 3050, 3070, 3072, 3074, 3115, 3118, 3135, 3145, 3155, 3246, 3622
Zero-point energy: 129.0 kcal/mol
Entropy at 298.15 K (vibrations below 60 cm^-1 counted as 60): 432.3 J/(mol K)
Rotational constants (GHz): 2.020, 0.747, 0.608

## CC(=O)c1ncccc1C#N, C8H6N2O

Harmonic vibrations (cm^-1): 23, 107, 147, 155, 178, 215, 348, 372, 409, 421, 541, 551, 561, 601, 624, 693, 776, 824, 829, 970, 978, 1010, 1045, 1077, 1101, 1150, 1207, 1250, 1302, 1314, 1400, 1463, 1471, 1474, 1483, 1606, 1628, 1766, 2278, 3060, 3133, 3174, 3185, 3206, 3221
Zero-point energy: 77.7 kcal/mol
Entropy at 298.15 K (vibrations below 60 cm^-1 counted as 60): 403.9 J/(mol K)
Rotational constants (GHz): 1.431, 1.259, 0.673